## Computed bond lengths and angles (isolated molecules, atoms numbered as in the SMILES, hydrogens last)

### CC[C@@H]1CC[C@H](C)[C@@H](C(C)C)C1

bond: length (Å)
C1-C2: 1.523
C2-C3: 1.531
C3-C4: 1.529
C4-C5: 1.524
C5-C6: 1.529
C6-C7: 1.524
C6-C8: 1.537
C8-C9: 1.540
C9-C10: 1.526
C9-C11: 1.525
C8-C12: 1.531
C12-C3: 1.531

angle: value (degrees)
C1-C2-C3: 113.8
C2-C3-C4: 111.6
C2-C3-C12: 113.5
C4-C3-C12: 109.2
C3-C4-C5: 112.2
C4-C5-C6: 112.2
C5-C6-C7: 110.1
C5-C6-C8: 109.9
C7-C6-C8: 113.1
C6-C8-C9: 113.7
C6-C8-C12: 109.5
C9-C8-C12: 112.9
C8-C9-C10: 111.7
C8-C9-C11: 113.7

### CC[C@@H]1CC[C@@H](C)C[C@H]1OC

bond: length (Å)
C1-C2: 1.523
C2-C3: 1.527
C3-C4: 1.529
C4-C5: 1.523
C5-C6: 1.523
C6-C7: 1.521
C6-C8: 1.525
C8-C9: 1.523
C9-O10: 1.420
O10-C11: 1.408
C9-C3: 1.524

angle: value (degrees)
C1-C2-C3: 113.8
C2-C3-C4: 111.9
C2-C3-C9: 111.1
C4-C3-C9: 109.6
C3-C4-C5: 112.8
C4-C5-C6: 111.7
C5-C6-C7: 111.6
C5-C6-C8: 109.4
C7-C6-C8: 111.2
C6-C8-C9: 112.3
C8-C9-O10: 111.1
C8-C9-C3: 111.6
O10-C9-C3: 107.8
C9-O10-C11: 113.5

### CC[C@@H]1CC[C@H](C)C[C@@H]1OC

bond: length (Å)
C1-C2: 1.523
C2-C3: 1.530
C3-C4: 1.532
C4-C5: 1.525
C5-C6: 1.526
C6-C7: 1.521
C6-C8: 1.528
C8-C9: 1.525
C9-O10: 1.419
O10-C11: 1.408
C9-C3: 1.527

angle: value (degrees)
C1-C2-C3: 113.1
C2-C3-C4: 113.7
C2-C3-C9: 112.4
C4-C3-C9: 108.4
C3-C4-C5: 112.2
C4-C5-C6: 111.3
C5-C6-C7: 111.6
C5-C6-C8: 110.3
C7-C6-C8: 111.2
C6-C8-C9: 111.5
C8-C9-O10: 112.5
C8-C9-C3: 112.0
O10-C9-C3: 108.0
C9-O10-C11: 113.4

### CC[C@@H]1CC[C@H](C)C[C@H]1OC

bond: length (Å)
C1-C2: 1.524
C2-C3: 1.530
C3-C4: 1.532
C4-C5: 1.527
C5-C6: 1.527
C6-C7: 1.521
C6-C8: 1.526
C8-C9: 1.526
C9-O10: 1.424
O10-C11: 1.407
C9-C3: 1.527

angle: value (degrees)
C1-C2-C3: 114.2
C2-C3-C4: 111.9
C2-C3-C9: 113.2
C4-C3-C9: 109.5
C3-C4-C5: 112.5
C4-C5-C6: 111.8
C5-C6-C7: 111.3
C5-C6-C8: 109.9
C7-C6-C8: 111.1
C6-C8-C9: 112.0
C8-C9-O10: 111.9
C8-C9-C3: 111.5
O10-C9-C3: 105.8
C9-O10-C11: 113.6

### CC[C@@H]1CC[C@@](/C=C(/Cl)c2ccc(NC)nc2)(B(O)O)C[C@@H]1Cl

bond: length (Å)
C1-C2: 1.523
C2-C3: 1.540
C3-C4: 1.534
C4-C5: 1.524
C5-C6: 1.547
C6-C7: 1.512
C7=C8: 1.336
C8-Cl9: 1.755
C8-C10: 1.470
C10:C11: 1.399
C11:C12: 1.378
C12:C13: 1.409
C13-N14: 1.369
N14-C15: 1.445
C13:N16: 1.337
N16:C17: 1.334
C6-B18: 1.594
B18-O19: 1.366
B18-O20: 1.366
C6-C21: 1.546
C21-C22: 1.520
C22-Cl23: 1.803
C22-C3: 1.526
C17:C10: 1.390

angle: value (degrees)
C1-C2-C3: 112.4
C2-C3-C4: 112.2
C2-C3-C22: 114.1
C4-C3-C22: 107.1
C3-C4-C5: 111.8
C4-C5-C6: 111.9
C5-C6-C7: 106.5
C5-C6-B18: 108.3
C5-C6-C21: 108.3
C7-C6-B18: 113.2
C7-C6-C21: 107.4
B18-C6-C21: 113.0
C6-C7-C8: 129.3
C7-C8-Cl9: 118.0

### CC[C@@H]1CC[C@@](/C=C(/Cl)c2ccc(NC)nc2)(B(O)O)C[C@H]1Cl

bond: length (Å)
C1-C2: 1.523
C2-C3: 1.527
C3-C4: 1.532
C4-C5: 1.522
C5-C6: 1.540
C6-C7: 1.518
C7=C8: 1.339
C8-Cl9: 1.751
C8-C10: 1.471
C10:C11: 1.396
C11:C12: 1.382
C12:C13: 1.405
C13-N14: 1.363
N14-C15: 1.442
C13:N16: 1.342
N16:C17: 1.328
C6-B18: 1.600
B18-O19: 1.360
B18-O20: 1.362
C6-C21: 1.549
C21-C22: 1.522
C22-Cl23: 1.801
C22-C3: 1.524
C17:C10: 1.395

angle: value (degrees)
C1-C2-C3: 113.6
C2-C3-C4: 111.6
C2-C3-C22: 112.0
C4-C3-C22: 108.5
C3-C4-C5: 112.5
C4-C5-C6: 112.3
C5-C6-C7: 113.0
C5-C6-B18: 112.6
C5-C6-C21: 106.7
C7-C6-B18: 110.2
C7-C6-C21: 107.8
B18-C6-C21: 106.0
C6-C7-C8: 127.2
C7-C8-Cl9: 118.1